## Enthalpies of isomers (computed, isolated molecules, 298.15 K)

### C7H11NO4 (±0.9 kJ/mol)

isomer: enthalpy above the lowest of these (kJ/mol)
C=C(COC)CO/C=C/[N+](=O)[O-]: 0
C=C(COC)CO/C=C\[N+](=O)[O-]: 17

### C8H15BO3 (±2 kJ/mol)

C=CO[C@@H](/C=C/C(C)C)B(O)O: 13
C=CO[C@@H](/C=C/B(O)O)C(C)C: 0
C=C[C@@H](C[C@H](C=C)B(O)O)OC: 39
C=C[C@@H](O/C=C\C(C)C)B(O)O: 17
C=C[C@@H](CC)OC/C=C\B(O)O: 18

### C14H11N5O3S (±1.4 kJ/mol)

N#Cc1ccc(C(=O)C[C@@H]2CNc3nsnc3[C@H]2[N+](=O)[O-])cc1: 2
N#Cc1ccc(C(=O)C[C@@H]2CNc3nsnc3[C@@H]2[N+](=O)[O-])cc1: 0

### C6H8O3S (±0.8 kJ/mol)

CC(=O)O[C@@H]1C=C1[S@](C)=O: 0
CC(=O)O[C@@H]1C=C1[S@@](C)=O: 1

### C4H11NO2S (±1.5 kJ/mol)

CO[C@@](O)(S)CCN: 17
NCC[C@@H](O)[C@H](O)S: 0

### C16H18N4O2S (±1.4 kJ/mol)

C=C[C@@H]1CCC[C@@]2(C(=O)c3ncc4nnoc4n3)SC[C@H](C)[C@H]12: 28
C=C[C@@H]1CCC[C@@]2(C(=O)c3ncc4nnoc4n3)SC[C@@H](C)[C@H]12: 13
C=C[C@@H]1CCC[C@]2(C(=O)c3ncc4nnoc4n3)SC[C@H](C)[C@@H]12: 0
C=C[C@@H]1CCC[C@]2(C(=O)c3ncc4nnoc4n3)SC[C@@H](C)[C@H]12: 2